## Acidities, computed (isolated molecules, 298.15 K, machine-learned potential, ±0.019 eV)

### O=C(F)C1CC1

ion formed: atom; deprotonation enthalpy (eV)
O=C(F)[C-]1CC1: C; 16.212

### CC(=O)CN=CC(N)=O

CC(=O)[CH-]N=CC(N)=O: C; 14.505
[CH2-]C(=O)CN=CC(N)=O: C; 15.127
CC(=O)CN=CC([NH-])=O: N; 15.357

### C=CC=CC=CN

C=CC=CC=C[NH-]: N; 15.363